A distorted molecule: computed positions (Å) and forces (eV/Å, ±0.009); atoms in the order of the SMILES, hydrogens last

CC(=O)c1cc(CCl)n[nH]1

Energy above the relaxed shape: 4.163 eV

C1: at (-1.825, 1.535, 1.638); force (-10.412, -11.633, -2.165)
C2: at (-1.407, -0.150, 1.432); force (-3.954, 5.955, 7.414)
O3: at (-1.871, -0.793, 2.419); force (1.656, -0.389, -3.587)
C4: at (-0.419, -0.329, 0.526); force (3.688, -3.011, -2.703)
C5: at (0.273, 0.239, -0.565); force (-6.485, 9.471, 1.774)
C6: at (1.105, -0.575, -1.072); force (5.245, -5.402, -1.001)
C7: at (2.047, -0.475, -2.219); force (-1.708, 2.410, -1.114)
Cl8: at (3.298, 0.907, -2.107); force (-1.175, -0.818, 0.010)
N9: at (1.162, -1.777, -0.311); force (-1.256, 2.044, 0.232)
N10: at (0.226, -1.507, 0.606); force (-0.172, -3.515, 1.799)
H11: at (-2.439, 1.605, 0.685); force (0.372, 0.429, 0.866)
H12: at (-1.218, 2.176, 1.577); force (9.185, 8.641, -0.355)
H13: at (-2.585, 1.595, 2.431); force (0.828, -0.138, -0.061)
H14: at (-0.009, 1.426, -0.812); force (1.098, -3.544, 0.127)
H15: at (2.653, -1.315, -2.326); force (0.606, -1.452, -0.181)
H16: at (1.362, -0.294, -3.120); force (1.604, -0.105, 0.902)
H17: at (-0.050, -2.179, 1.402); force (0.877, 1.056, -1.960)

Bond to hydrogen, length, relaxed length, force on H away from its neighbour:
C1–H11 1.136 1.090 -0.901
C1–H12 0.885 1.089 12.584
C1–H13 1.100 1.085 -0.624
C5–H14 1.245 1.075 -3.653
C7–H15 1.041 1.083 1.543
C7–H16 1.146 1.086 -1.684
N10–H17 1.078 1.006 -2.331